Proton affinities, calculated (gas phase, 298.15 K, ±0.5 kcal/mol):

**CCNS(=O)(=O)CC(C)C**

ion formed: atom | proton affinity (kcal/mol)
- CCNS(=O)(=[OH+])CC(C)C: O | 199.0

**OCc1ccc2ccc(F)cc2n1**

- OCc1ccc2ccc(F)cc2[nH+]1: N | 229.0